Enthalpies of isomers, computed (isolated molecules, 298.15 K)

C10H9F3O3 (±0.03 eV)

isomer: ΔH relative to the lowest isomer listed (eV)
CC(=O)O[C@@H](OC(F)(F)F)c1ccccc1: 0.000
O=C(OCC(F)(F)F)[C@@H](O)c1ccccc1: 0.287
O=C(Cc1ccc(C(F)(F)F)cc1)C(O)O: 0.348
O=C(Cc1ccccc1)[C@@H](O)OC(F)(F)F: 0.400
COC(=O)c1cccc(OCC(F)(F)F)c1: 0.488
O[C@@H](/C=C/Oc1ccccc1)OC(F)(F)F: 1.307
O/C(=C\Oc1ccccc1)COC(F)(F)F: 1.404
CC(=O)OOCc1ccc(C(F)(F)F)cc1: 2.651

C15H25NOSSi (±0.013 eV)

C[Si](C)(C)[C@@]12CCC[C@]1(CCc1cnco1)CSC2: 0.000
C[Si](C)(C)[C@@]12CCC[C@@]1(CCc1cnco1)CSC2: 0.465

C5H11BrOS2 (±0.018 eV)

CS[C@@H](Br)CC[S@@](C)=O: 0.000
CSCC[C@@H](Br)[S@](C)=O: 0.003

C11H13NO (±0.01 eV)

C=CCOC/C=C/c1ccncc1: 0.000
C=CCOC/C=C\c1ccncc1: 0.064

C10H18N2O (±0.01 eV)

CN[C@@H]1CCCC[C@@H]2[C@@H](C(N)=O)[C@@H]21: 0.000
CN[C@@H]1CCCC[C@@H]2[C@H](C(N)=O)[C@@H]21: 0.211
CN[C@@H]1CCCC[C@@H]2[C@@H](C(N)=O)[C@H]21: 0.419
CN[C@@H]1CCCC[C@@H]2[C@H](C(N)=O)[C@H]21: 0.422

C11H15NOS (±0.01 eV)

C/N=C(\Cc1ccccc1)C[S@@](C)=O: 0.000
C/N=C(/Cc1ccccc1)C[S@@](C)=O: 0.043